# Acidities of CNC(=O)OCBr, computed (isolated molecules, 298.15 K, ±1.8 kJ/mol)

| ion formed | atom | deprotonation enthalpy (kJ/mol) |
| --- | --- | --- |
| C[N-]C(=O)OCBr | N | 1474 |